Computed reaction enthalpies from bond strengths (isolated molecules, 298.15 K, bond dissociation enthalpies in kJ/mol, from a machine-learned potential, ±1.9 kJ/mol)

C=CC1NC1C=O + hydrogen sulfide, S -> O=CS + C=CC1CN1; broken C-C in C=CC1NC1C=O 384, S-H in hydrogen sulfide, S 380; formed C-S in O=CS 309, C-H in C=CC1CN1 439; ΔH 764 - 748 = 16 kJ/mol